## Geometry (computed, isolated molecules, Å, at the energy minimum)

29
C9H14O6
H -1.4940 -3.3365 -0.9961
C 0.4715 0.7015 3.6450
C -0.0813 1.1182 0.1634
H -0.8929 -0.0586 2.1497
O 0.7169 -1.7018 0.7613
C -0.4626 -2.3382 0.5644
H 1.5387 0.8891 3.7553
C 0.1731 0.0994 2.2932
O 0.1760 0.9031 -2.8007
C 0.9213 -1.2002 2.0826
H 0.2497 -3.0876 -1.3028
H -0.0600 1.6425 3.7637
O -1.2331 -2.5823 1.4546
O 0.6346 1.0385 1.2943
H 0.5444 3.0727 -0.4051
H 0.5997 -1.9348 2.8185
C -0.5196 0.7521 -4.0438
H -0.8630 -1.7238 -1.4051
H -0.1812 -0.1925 -4.4531
C -0.1161 2.0309 -2.1387
H 1.9928 -1.0295 2.1620
H 1.6286 1.7700 -0.9150
H 0.1511 0.0223 4.4334
C -0.6563 -2.6577 -0.8837
H -0.2775 1.5720 -4.7144
C 0.5861 2.0635 -0.8074
O -0.8412 2.8927 -2.5578
O -1.1136 0.5388 -0.0482
H -1.5921 0.7359 -3.8698
SMILES: COC(=O)CC(=O)O[C@H](C)COC(C)=O